**Deprotonation enthalpies of O=CC1=CCCS1(=O)=O (computed, gas phase, 298.15 K, ±2 kJ/mol)**

| ion formed | atom | deprotonation enthalpy (kJ/mol) |
| --- | --- | --- |
| O=CC1=CC[CH-]S1(=O)=O | C | 1516 |